Geometry and vibrations, calculated (isolated molecules, Å, at the energy minimum)

CC(=O)c1[nH]nnc1NCC(=O)Nc1nnco1, C8H9N7O3:

27
CC(=O)c1[nH]nnc1NCC(=O)Nc1nnco1
C -1.7395 2.7966 -3.1851
C -1.0066 2.4903 -1.9079
O -0.0732 3.1711 -1.5060
C -1.4202 1.3435 -1.1278
N -2.4112 0.4394 -1.3922
N -2.5035 -0.4884 -0.4614
N -1.5846 -0.2334 0.4471
C -0.9045 0.8843 0.0787
N 0.0925 1.4138 0.8167
C 0.4951 0.8539 2.0864
C 1.4576 -0.3217 1.9394
O 2.6398 -0.2281 2.1674
N 0.8345 -1.4809 1.5185
C 1.4773 -2.6427 1.1712
N 1.0256 -3.5374 0.3570
N 1.9794 -4.5663 0.3784
C 2.8952 -4.1784 1.1883
O 2.6514 -2.9618 1.7452
H -1.6429 1.9639 -3.8833
H -2.8010 2.9517 -2.9877
H -1.3193 3.6916 -3.6319
H -3.0363 0.3996 -2.1787
H 0.6000 2.1751 0.3977
H 1.0191 1.6167 2.6530
H -0.3941 0.5419 2.6355
H -0.1362 -1.4159 1.2215
H 3.8056 -4.6785 1.4600

Frequencies (harmonic, cm-1): 10, 24, 36, 56, 73, 90, 108, 113, 155, 183, 212, 216, 308, 319, 329, 384, 405, 446, 458, 551, 567, 572, 581, 647, 648, 698, 718, 732, 745, 752, 764, 835, 844, 942, 962, 964, 990, 991, 1022, 1046, 1049, 1083, 1128, 1133, 1152, 1214, 1235, 1258, 1275, 1308, 1358, 1381, 1394, 1424, 1431, 1457, 1478, 1481, 1488, 1526, 1560, 1575, 1652, 1671, 1720, 1791, 3039, 3064, 3109, 3154, 3167, 3304, 3437, 3621, 3655
Zero-point energy: 123.3 kcal/mol
Entropy at 298.15 K (vibrations below 60 cm^-1 counted as 60): 546.3 J/(mol K)
Rotational constants (GHz): 0.805, 0.222, 0.199

CC(=O)c1c(B(O)O)cc(CO)cc1S(N)(=O)=O, C9H12BNO6S:

30
CC(=O)c1c(B(O)O)cc(CO)cc1S(N)(=O)=O
C -0.2032 2.2380 2.2625
C 0.5010 0.9660 1.9043
O 1.3052 0.4342 2.6413
C 0.1219 0.2979 0.6003
C 0.5044 0.8577 -0.6311
B 1.3674 2.1678 -0.7432
O 2.1383 2.5331 0.3125
O 1.3914 2.9492 -1.8599
C 0.1499 0.1852 -1.8063
C -0.5693 -1.0041 -1.7975
C -0.9690 -1.6779 -3.0872
O -0.0456 -1.4620 -4.1381
C -0.9389 -1.5480 -0.5731
C -0.5945 -0.9039 0.6093
S -1.1320 -1.6481 2.1334
N 0.1913 -2.2341 2.8715
O -1.6311 -0.5861 2.9434
O -1.9375 -2.7731 1.7896
H -0.3829 2.8625 1.3913
H -1.1692 1.9478 2.6798
H 0.3697 2.7762 3.0113
H 2.6207 3.3465 0.1469
H 0.7886 2.6717 -2.5495
H 0.4582 0.5739 -2.7699
H -1.1284 -2.7440 -2.9084
H -1.9125 -1.2627 -3.4403
H 0.7702 -1.9162 -3.9177
H -1.5038 -2.4693 -0.5174
H 0.5469 -3.0629 2.4179
H 0.8931 -1.5152 3.0240

Frequencies (harmonic, cm-1): 35, 38, 56, 88, 110, 115, 118, 141, 144, 177, 189, 210, 240, 255, 279, 284, 310, 322, 348, 370, 390, 464, 469, 502, 506, 517, 531, 540, 558, 593, 603, 619, 663, 683, 704, 713, 780, 831, 897, 906, 935, 959, 990, 996, 1004, 1027, 1040, 1075, 1089, 1127, 1146, 1202, 1212, 1229, 1248, 1277, 1289, 1365, 1388, 1391, 1412, 1418, 1423, 1456, 1471, 1477, 1485, 1509, 1597, 1603, 1645, 1752, 3034, 3050, 3092, 3132, 3164, 3169, 3191, 3469, 3622, 3838, 3851, 3889
Zero-point energy: 140.2 kcal/mol
Entropy at 298.15 K (vibrations below 60 cm^-1 counted as 60): 574.3 J/(mol K)
Rotational constants (GHz): 0.452, 0.348, 0.215

CC(=O)c1c(Br)c([N+](=O)[O-])nc2nc(NC(=O)c3ncon3)oc12, C11H5BrN6O6:

29
CC(=O)c1c(Br)c([N+](=O)[O-])nc2nc(NC(=O)c3ncon3)oc12
C 2.3779 1.7005 -1.5526
C 1.1383 2.5396 -1.6574
O 1.1473 3.7457 -1.6880
C -0.1824 1.8041 -1.7098
C -1.2276 2.1155 -2.5932
Br -1.0504 3.4355 -3.9097
C -2.4166 1.3862 -2.5091
N -3.5105 1.6981 -3.4476
O -4.2948 2.5633 -3.1021
O -3.5370 1.0576 -4.4835
N -2.7057 0.4123 -1.6666
C -1.7201 0.1202 -0.8327
N -1.7129 -0.8440 0.1637
C -0.5310 -0.7206 0.6703
N -0.0470 -1.4728 1.7005
C 1.2318 -1.4366 2.2279
O 2.1221 -0.7109 1.8752
C 1.3733 -2.4470 3.3190
N 0.3514 -3.2935 3.6837
C 0.9116 -3.9740 4.6275
O 2.1727 -3.6247 4.8740
N 2.4804 -2.5952 3.9898
O 0.2852 0.2249 0.1399
C -0.4887 0.7731 -0.8472
H 2.3825 0.9418 -2.3356
H 3.2474 2.3433 -1.6434
H 2.3987 1.1807 -0.5940
H -0.6893 -2.1546 2.0801
H 0.4935 -4.7686 5.2205

Frequencies (harmonic, cm-1): 23, 26, 36, 43, 50, 53, 64, 101, 116, 118, 137, 147, 157, 190, 192, 239, 256, 267, 297, 332, 367, 372, 384, 396, 466, 485, 513, 572, 605, 626, 645, 658, 671, 704, 707, 735, 751, 790, 797, 800, 805, 871, 898, 916, 932, 944, 973, 981, 994, 1008, 1044, 1067, 1143, 1152, 1190, 1225, 1297, 1303, 1318, 1360, 1399, 1403, 1413, 1424, 1460, 1475, 1481, 1483, 1531, 1590, 1595, 1614, 1655, 1686, 1773, 1808, 3044, 3117, 3168, 3283, 3572
Zero-point energy: 110.5 kcal/mol
Entropy at 298.15 K (vibrations below 60 cm^-1 counted as 60): 641.0 J/(mol K)
Rotational constants (GHz): 0.512, 0.084, 0.073

CC(=O)c1c(Br)noc1C(=O)O, C6H4BrNO4:

16
CC(=O)c1c(Br)noc1C(=O)O
C -2.3399 -0.4082 0.3778
C -0.8941 -0.1922 0.6936
O -0.5207 -0.2074 1.8589
C 0.0758 0.0362 -0.3959
C -0.1190 0.0886 -1.8144
Br -1.6639 -0.0923 -2.8348
N 0.9896 0.3046 -2.4658
O 1.9700 0.4072 -1.4942
C 1.4348 0.2513 -0.2863
C 2.4626 0.3601 0.8185
O 3.6065 0.5696 0.5315
O 2.0262 0.2158 2.0534
H -2.8712 -0.5618 1.3110
H -2.7462 0.4526 -0.1513
H -2.4626 -1.2719 -0.2738
H 1.0521 0.0479 2.0717

Frequencies (harmonic, cm-1): 31, 71, 94, 157, 213, 218, 246, 273, 297, 299, 359, 445, 504, 561, 605, 618, 682, 688, 761, 798, 916, 960, 971, 996, 1052, 1089, 1221, 1288, 1313, 1392, 1412, 1451, 1465, 1482, 1487, 1581, 1712, 1834, 3057, 3131, 3173, 3253
Zero-point energy: 63.1 kcal/mol
Entropy at 298.15 K (vibrations below 60 cm^-1 counted as 60): 438.8 J/(mol K)
Rotational constants (GHz): 1.274, 0.444, 0.330